**Vibrations of N#CCBCF, C3H5BFN, calculated (isolated molecules, harmonic)**

Frequencies (harmonic, cm-1): 36, 122, 171, 198, 330, 491, 513, 546, 618, 821, 952, 978, 986, 1075, 1154, 1191, 1261, 1314, 1372, 1407, 1442, 2300, 2661, 3019, 3036, 3058, 3071
Zero-point energy: 204 kJ/mol
Entropy at 298.15 K (vibrations below 60 cm^-1 counted as 60): 345.4 J/(mol K)
Rotational constants (GHz): 14.020, 1.449, 1.335